# Bonds broken and formed (calculated, gas phase, 298.15 K, bond dissociation enthalpies in kJ/mol, machine-learned potential, ±2 kJ/mol)

CC(C)CC(=O)CCO + methane, C → CCC(=O)CC(C)C + methanol, CO; broken C-C in CC(C)CC(=O)CCO 348.9, C-H in methane, C 438.0; formed C-C in CCC(=O)CC(C)C 354.1, C-H in methanol, CO 401.6; ΔH 786.9 - 755.7 = 31.2 kJ/mol

CC(C)CC(=O)CF + hydrogen, [H][H] → methane, C + CCCC(=O)CF; broken C-C in CC(C)CC(=O)CF 370.3, H-H in hydrogen, [H][H] 435.4; formed C-H in methane, C 438.0, C-H in CCCC(=O)CF 414.1; ΔH 805.7 - 852.1 = -46.4 kJ/mol

acetamide, CC(N)=O + bromine, BrBr → CC(=O)Br + NBr; broken C-N in acetamide, CC(N)=O 410.2, Br-Br in bromine, BrBr 192.5; formed C-Br in CC(=O)Br 290.0, N-Br in NBr 217.8; ΔH 602.7 - 507.8 = 94.9 kJ/mol

CCC(=O)CC(=O)O + hydrogen chloride, Cl → O=C(O)CC(=O)Cl + ethane, CC; broken C-C in CCC(=O)CC(=O)O 357.1, Cl-H in hydrogen chloride, Cl 431.1; formed C-Cl in O=C(O)CC(=O)Cl 348.0, C-H in ethane, CC 422.8; ΔH 788.2 - 770.8 = 17.4 kJ/mol

CCC(=O)CC(F)(F)F + hydrogen bromide, Br → O=C(Br)CC(F)(F)F + ethane, CC; broken C-C in CCC(=O)CC(F)(F)F 354.3, Br-H in hydrogen bromide, Br 364.7; formed C-Br in O=C(Br)CC(F)(F)F 283.8, C-H in ethane, CC 422.8; ΔH 719.0 - 706.6 = 12.4 kJ/mol

CCC(=O)CO + hydrogen sulfide, S → O=C(S)CO + ethane, CC; broken C-C in CCC(=O)CO 362.4, S-H in hydrogen sulfide, S 380.5; formed C-S in O=C(S)CO 316.0, C-H in ethane, CC 422.8; ΔH 742.9 - 738.8 = 4.1 kJ/mol